Enthalpies of isomers (computed, isolated molecules, 298.15 K)

**C5H7NO3S (±0.009 eV)**

isomer: ΔH relative to the lowest isomer listed (eV)
- O=C(/C=C/CS)C[N+](=O)[O-]: 0.000
- O=C(/C=C\CS)C[N+](=O)[O-]: 0.044

**C7H9F3O2 (±0.01 eV)**

- O[C@@H](/C=C/OC(F)(F)F)C1CC1: 0.000
- O[C@@H](/C=C\OC(F)(F)F)C1CC1: 0.021

**C6H8ClN3S (±0.02 eV)**

- CC/C(=C(/N)Cl)c1cnsn1: 0.000
- CSc1cc(Cl)c(NN)cn1: 0.834

**C5H7FO2 (±0.008 eV)**

- C[C@@H]1C(=O)OC[C@@H]1F: 0.000
- C[C@@H]1C(=O)OC[C@H]1F: 0.030

**C14H18O2 (±0.011 eV)**

- C=CO[C@@H](/C=C/Cc1ccccc1)CCO: 0.000
- C=CO[C@@H](/C=C\Cc1ccccc1)CCO: 0.061

**C5H7FO3 (±0.008 eV)**

- COC(=O)[C@@H]1O[C@H]1CF: 0.000
- COC(=O)[C@@H]1O[C@@H]1CF: 0.013

**C8H14O3S (±0.02 eV)**

- C[C@@H]1C[C@H](S(C)(=O)=O)CCC1=O: 0.000
- C=CCC(=O)O[C@@H](C)C[S@@](C)=O: 1.018
- C=CC[C@@H](O)CC(=O)C[S@](C)=O: 1.412

**C12H19N5O2S (±0.013 eV)**

- O=C(N[C@@H]1NC[C@@H]2CCSCCC[C@H]21)Oc1nnc[nH]1: 0.000
- O=C(N[C@@H]1NC[C@@H]2CCSCCC[C@@H]21)Oc1nnc[nH]1: 0.006
- O=C(N[C@@H]1NC[C@H]2CCSCCC[C@@H]21)Oc1nnc[nH]1: 0.022
- O=C(N[C@@H]1NC[C@H]2CCSCCC[C@H]21)Oc1nnc[nH]1: 0.121